**Conformers, computed (isolated molecules, atoms numbered as in the SMILES, hydrogens last, ±0.4 kJ/mol)**

Brc1ccncc1CCC[C@]12CC[C@H]1CCSC[C@@H]1CCCN[C@@H]12:

conformer,shape,energy above the lowest (kJ/mol)
1,C6-C7-C8-C9 -98°; C7-C8-C9-C10 61°; C8-C9-C10-C11 173°; C9-C10-C11-C12 -64°,0.00
2,C6-C7-C8-C9 -96°; C7-C8-C9-C10 -175°; C8-C9-C10-C11 -178°; C9-C10-C11-C12 -63°,4.46
3,C6-C7-C8-C9 -15°; C7-C8-C9-C10 -69°; C8-C9-C10-C11 173°; C9-C10-C11-C12 -63°,10.89
4,C6-C7-C8-C9 -101°; C7-C8-C9-C10 62°; C8-C9-C10-C11 87°; C9-C10-C11-C12 39°,14.74

Brc1ccncc1CCC[C@]12CC[C@@H]1CCSC[C@H]1CCCN[C@H]12:

conformer,shape,energy above the lowest (kJ/mol)
1,C6-C7-C8-C9 99°; C7-C8-C9-C10 178°; C8-C9-C10-C11 178°; C9-C10-C11-C12 -72°,0.00
2,C6-C7-C8-C9 102°; C7-C8-C9-C10 -61°; C8-C9-C10-C11 -116°; C9-C10-C11-C12 -66°; C18 on C19 axial; C11 on C24 equatorial,1.12
3,C6-C7-C8-C9 -97°; C7-C8-C9-C10 -176°; C8-C9-C10-C11 173°; C9-C10-C11-C12 -75°,1.99
4,C6-C7-C8-C9 104°; C7-C8-C9-C10 -64°; C8-C9-C10-C11 164°; C9-C10-C11-C12 176°; C18 on C19 axial; C11 on C24 equatorial,2.79
5,C6-C7-C8-C9 23°; C7-C8-C9-C10 67°; C8-C9-C10-C11 -177°; C9-C10-C11-C12 55°; C18 on C19 axial; C11 on C24 equatorial,10.65

Brc1ccncc1S[C@]12Cc3oncc3C[C@H]1OCS2:

conformer,shape,energy above the lowest (kJ/mol)
1,C6-C7-S8-C9 92°; C7-S8-C9-C10 57°,0.00
2,C6-C7-S8-C9 -84°; C7-S8-C9-C10 -61°,0.66
3,C6-C7-S8-C9 -89°; C7-S8-C9-C10 -170°,1.62
4,C6-C7-S8-C9 71°; C7-S8-C9-C10 166°,1.66
5,C6-C7-S8-C9 72°; C7-S8-C9-C10 170°,1.69

Brc1ccncc1S[C@]12Cc3oncc3C[C@@H]1OCS2:

conformer,shape,energy above the lowest (kJ/mol)
1,C6-C7-S8-C9 -92°; C7-S8-C9-C10 -149°,0.00
2,C6-C7-S8-C9 -85°; C7-S8-C9-C10 -61°,1.55
3,C6-C7-S8-C9 79°; C7-S8-C9-C10 -161°,2.27
4,C6-C7-S8-C9 85°; C7-S8-C9-C10 -76°,4.85

Brc1ccnnc1COc1cccc2cccnc12:

conformer,shape,energy above the lowest (kJ/mol)
1,N6-C7-C8-O9 122°; C7-C8-O9-C10 -70°; C8-O9-C10-C11 -6°,0.00
2,N6-C7-C8-O9 -115°; C7-C8-O9-C10 -174°; C8-O9-C10-C11 -7°,2.41
3,N6-C7-C8-O9 113°; C7-C8-O9-C10 -57°; C8-O9-C10-C11 119°,2.53
4,N6-C7-C8-O9 112°; C7-C8-O9-C10 -62°; C8-O9-C10-C11 115°,2.59
5,N6-C7-C8-O9 -113°; C7-C8-O9-C10 54°; C8-O9-C10-C11 -122°,2.71

Brc1cnn(/C=N/c2c[nH]nn2)c1:

conformer,shape,energy above the lowest (kJ/mol)
1,N4-N5-C6-N7 -180°; C6-N7-C8-C9 -180°,0.00
2,N4-N5-C6-N7 0°; C6-N7-C8-C9 180°,18.16